**Proton affinities (computed, gas phase, 298.15 K, ±0.02 eV)**

NC(=O)C1CCC1=O:

ion formed: atom, proton affinity (eV)
NC(=[OH+])C1CCC1=O: O, 9.079

NC1CCC1=O:

[NH3+]C1CCC1=O: N, 9.158
NC1CCC1=[OH+]: O, 8.618

O=C(O)CC1CCC1=O:

O=C1CCC1CC(O)=[OH+]: O, 9.034
O=C(O)CC1CCC1=[OH+]: O, 9.018

O=C1CCC1:

[OH+]=C1CCC1: O, 8.289

O=C1CCC1C(F)(F)F:

[OH+]=C1CCC1C(F)(F)F: O, 7.955

O=C1CCC1C(F)F:

[OH+]=C1CCC1C(F)F: O, 8.177

O=C1CCC1C1CC1:

[OH+]=C1CCC1C1CC1: O, 8.576

O=C1CCC1C1CCC1:

[OH+]=C1CCC1C1CCC1: O, 8.557